**Conformers, calculated (isolated molecules, atoms numbered as in the SMILES, hydrogens last, ±0.1 kcal/mol)**

CS(=O)(=O)[C@H](O)/C=C\c1ccco1

conformer: shape, energy above the lowest (kcal/mol)
- 1: C1-S2-C5-O6 72°; S2-C5-O6-H18 48°; S2-C5-C7-C8 -99°; C7-C8-C9-C10 28°; hydrogen bond O6-H···O4 2.25 Å, 0.00
- 2: C1-S2-C5-O6 68°; S2-C5-O6-H18 50°; S2-C5-C7-C8 -89°; C7-C8-C9-C10 177°; hydrogen bond O6-H···O4 2.30 Å, 0.40
- 3: C1-S2-C5-O6 -64°; S2-C5-O6-H18 -55°; S2-C5-C7-C8 -96°; C7-C8-C9-C10 180°, 1.04
- 4: C1-S2-C5-O6 -166°; S2-C5-O6-H18 48°; S2-C5-C7-C8 -102°; C7-C8-C9-C10 -178°; hydrogen bond O6-H···O4 2.30 Å, 1.24
- 5: C1-S2-C5-O6 -57°; S2-C5-O6-H18 -74°; S2-C5-C7-C8 88°; C7-C8-C9-C10 -176°, 1.82

CS(=O)(=O)[C@H](O)/C=C\c1ccncc1

- 1: C1-S2-C5-O6 69°; S2-C5-O6-H19 50°; S2-C5-C7-C8 -107°; C7-C8-C9-C10 -138°; hydrogen bond O6-H···O4 2.28 Å, 0.00
- 2: C1-S2-C5-O6 -61°; S2-C5-O6-H19 -58°; S2-C5-C7-C8 -112°; C7-C8-C9-C10 -134°, 0.51
- 3: C1-S2-C5-O6 -62°; S2-C5-O6-H19 -61°; S2-C5-C7-C8 -144°; C7-C8-C9-C10 143°, 1.41
- 4: C1-S2-C5-O6 -57°; S2-C5-O6-H19 -75°; S2-C5-C7-C8 108°; C7-C8-C9-C10 -59°, 2.03

CS(=O)(=O)/C=C/[C@H](O)CC#N

- 1: C1-S2-C5-C6 -112°; C5-C6-C7-O8 14°; C6-C7-O8-H18 60°; C6-C7-C9-C10 56°, 0.00
- 2: C1-S2-C5-C6 112°; C5-C6-C7-O8 -134°; C6-C7-O8-H18 58°; C6-C7-C9-C10 -61°, 0.09
- 3: C1-S2-C5-C6 -111°; C5-C6-C7-O8 6°; C6-C7-O8-H18 172°; C6-C7-C9-C10 58°, 0.93
- 4: C1-S2-C5-C6 114°; C5-C6-C7-O8 -8°; C6-C7-O8-H18 -58°; C6-C7-C9-C10 -64°, 1.53
- 5: C1-S2-C5-C6 113°; C5-C6-C7-O8 -145°; C6-C7-O8-H18 166°; C6-C7-C9-C10 -63°, 1.81

CS(=O)(=O)/C=C\[C@H](O)CC#N

- 1: C1-S2-C5-C6 76°; C5-C6-C7-O8 -3°; C6-C7-O8-H18 48°; C6-C7-C9-C10 62°; hydrogen bond O8-H···O3 1.80 Å, 0.00
- 2: C1-S2-C5-C6 -87°; C5-C6-C7-O8 28°; C6-C7-O8-H18 -67°; C6-C7-C9-C10 -57°; hydrogen bond O8-H···O4 1.82 Å, 0.06
- 3: C1-S2-C5-C6 -89°; C5-C6-C7-O8 -84°; C6-C7-O8-H18 72°; C6-C7-C9-C10 -60°; hydrogen bond O8-H···O4 2.04 Å, 0.14
- 4: C1-S2-C5-C6 86°; C5-C6-C7-O8 -23°; C6-C7-O8-H18 65°; C6-C7-C9-C10 -58°; hydrogen bond O8-H···O4 1.81 Å, 0.47
- 5: C1-S2-C5-C6 104°; C5-C6-C7-O8 -154°; C6-C7-O8-H18 178°; C6-C7-C9-C10 172°, 1.06

CS(=O)(=O)/C=C\[C@H](O)CC(=O)O

- 1: C1-S2-C5-C6 -82°; C5-C6-C7-O8 -90°; C6-C7-O8-H19 73°; C6-C7-C9-C10 -69°; C7-C9-C10-O11 -10°; hydrogen bond O8-H···O3 2.19 Å, 0.00
- 2: C1-S2-C5-C6 94°; C5-C6-C7-O8 -144°; C6-C7-O8-H19 -68°; C6-C7-C9-C10 63°; C7-C9-C10-O11 11°; hydrogen bond O8-H···O11 2.08 Å, 0.14
- 3: C1-S2-C5-C6 -124°; C5-C6-C7-O8 -160°; C6-C7-O8-H19 175°; C6-C7-C9-C10 178°; C7-C9-C10-O11 -8°; hydrogen bond O8-H···O11 2.09 Å, 0.82
- 4: C1-S2-C5-C6 75°; C5-C6-C7-O8 -13°; C6-C7-O8-H19 53°; C6-C7-C9-C10 66°; C7-C9-C10-O11 -26°; hydrogen bond O8-H···O4 1.81 Å, 0.98

CS(=O)(=O)/C=C/[C@H](O)CCl

- 1: C1-S2-C5-C6 -116°; C5-C6-C7-O8 0°; C6-C7-O8-H17 -177°; C6-C7-C9-Cl10 -178°, 0.00
- 2: C1-S2-C5-C6 -112°; C5-C6-C7-O8 -5°; C6-C7-O8-H17 -74°; C6-C7-C9-Cl10 65°, 0.46
- 3: C1-S2-C5-C6 -113°; C5-C6-C7-O8 -120°; C6-C7-O8-H17 -74°; C6-C7-C9-Cl10 66°, 1.92
- 4: C1-S2-C5-C6 -112°; C5-C6-C7-O8 11°; C6-C7-O8-H17 62°; C6-C7-C9-Cl10 60°, 2.24